## Vibrations, computed (gas phase, harmonic)

### CO/C=C/N(C)CP(C)C, C7H16NOP

Harmonic vibrations (cm^-1): 39, 58, 74, 116, 140, 178, 191, 200, 238, 262, 278, 285, 290, 305, 329, 395, 454, 528, 613, 684, 731, 743, 806, 821, 847, 890, 918, 940, 956, 968, 988, 1084, 1149, 1178, 1183, 1206, 1236, 1266, 1277, 1315, 1328, 1349, 1365, 1381, 1452, 1467, 1467, 1477, 1478, 1480, 1483, 1498, 1501, 1518, 1520, 1708, 2944, 2956, 3010, 3022, 3024, 3051, 3072, 3081, 3110, 3112, 3127, 3129, 3131, 3153, 3210, 3231
Zero-point energy: 141.5 kcal/mol
Entropy at 298.15 K (vibrations below 60 cm^-1 counted as 60): 476.6 J/(mol K)
Rotational constants (GHz): 1.754, 0.544, 0.469

### CO/C=C\N(C)CP(C)C, C7H16NOP

Harmonic vibrations (cm^-1): 31, 38, 58, 66, 123, 162, 180, 188, 193, 215, 232, 256, 274, 287, 371, 374, 439, 550, 679, 708, 727, 735, 758, 816, 837, 862, 874, 901, 952, 968, 1003, 1080, 1146, 1155, 1163, 1184, 1216, 1263, 1292, 1313, 1321, 1334, 1367, 1426, 1456, 1463, 1465, 1474, 1476, 1479, 1493, 1501, 1504, 1514, 1517, 1730, 2948, 2960, 3016, 3022, 3028, 3083, 3090, 3109, 3117, 3121, 3125, 3131, 3136, 3148, 3163, 3184
Zero-point energy: 140.9 kcal/mol
Entropy at 298.15 K (vibrations below 60 cm^-1 counted as 60): 490.1 J/(mol K)
Rotational constants (GHz): 1.361, 0.768, 0.559

### C#C[C@H]1CC[C@@H](C=O)CC1, C9H12O

Harmonic vibrations (cm^-1): 58, 95, 142, 176, 223, 255, 315, 339, 406, 428, 450, 556, 641, 648, 650, 698, 785, 801, 815, 908, 922, 953, 962, 981, 1056, 1069, 1099, 1122, 1137, 1170, 1216, 1244, 1292, 1311, 1323, 1333, 1361, 1372, 1382, 1391, 1412, 1426, 1484, 1490, 1496, 1505, 1779, 2168, 2901, 2981, 3030, 3031, 3032, 3053, 3054, 3080, 3093, 3094, 3103, 3463
Zero-point energy: 118.3 kcal/mol
Entropy at 298.15 K (vibrations below 60 cm^-1 counted as 60): 402.2 J/(mol K)
Rotational constants (GHz): 2.206, 0.891, 0.851

### COc1ccc(/C=C\C(=O)OCCF)cc1, C12H13FO3

Harmonic vibrations (cm^-1): 15, 24, 59, 75, 84, 99, 128, 148, 184, 242, 260, 275, 289, 304, 396, 416, 438, 450, 508, 524, 529, 606, 662, 697, 709, 761, 784, 830, 835, 838, 861, 892, 909, 965, 970, 1002, 1018, 1031, 1078, 1084, 1112, 1137, 1149, 1182, 1194, 1209, 1213, 1217, 1282, 1290, 1302, 1328, 1344, 1376, 1406, 1437, 1449, 1473, 1481, 1487, 1507, 1512, 1517, 1553, 1616, 1650, 1673, 1762, 3026, 3066, 3082, 3097, 3133, 3134, 3151, 3161, 3176, 3199, 3209, 3217, 3251
Zero-point energy: 145.4 kcal/mol
Entropy at 298.15 K (vibrations below 60 cm^-1 counted as 60): 524.9 J/(mol K)
Rotational constants (GHz): 1.299, 0.184, 0.169

### C=C[C@@H](OC/C=C\c1ccc(N)cc1)P(C)C, C14H20NOP

Harmonic vibrations (cm^-1): 20, 39, 44, 60, 84, 88, 101, 139, 165, 175, 192, 207, 212, 248, 276, 285, 298, 313, 336, 369, 374, 397, 418, 427, 468, 500, 572, 611, 626, 653, 669, 690, 723, 730, 766, 779, 808, 827, 833, 850, 855, 877, 926, 950, 956, 958, 967, 968, 976, 999, 1006, 1024, 1033, 1071, 1089, 1102, 1144, 1152, 1198, 1215, 1241, 1262, 1305, 1309, 1312, 1316, 1327, 1332, 1343, 1354, 1379, 1441, 1458, 1465, 1466, 1466, 1474, 1481, 1505, 1557, 1623, 1656, 1673, 1680, 1691, 2988, 3021, 3024, 3059, 3109, 3110, 3111, 3131, 3132, 3136, 3137, 3154, 3163, 3166, 3172, 3183, 3194, 3226, 3570, 3673
Zero-point energy: 195.0 kcal/mol
Entropy at 298.15 K (vibrations below 60 cm^-1 counted as 60): 586.0 J/(mol K)
Rotational constants (GHz): 0.689, 0.253, 0.228

### C#Cc1cccnc1O[N+](=O)[O-], C7H4N2O3

Harmonic vibrations (cm^-1): 35, 72, 97, 128, 145, 263, 374, 384, 391, 482, 516, 557, 574, 632, 647, 669, 676, 747, 761, 818, 824, 827, 916, 969, 1004, 1079, 1121, 1181, 1244, 1272, 1303, 1343, 1460, 1490, 1606, 1638, 1742, 2174, 3192, 3208, 3222, 3460
Zero-point energy: 64.7 kcal/mol
Entropy at 298.15 K (vibrations below 60 cm^-1 counted as 60): 416.7 J/(mol K)
Rotational constants (GHz): 1.562, 0.860, 0.622